## Electron affinities of radicals (computed, isolated molecules, 298.15 K, ±2 kJ/mol)

| radical | anion | electron affinity (kJ/mol) |
| --- | --- | --- |
| COC(C[CH]C(N)=O)CC1CC1 | COC(C[CH-]C(N)=O)CC1CC1 | 162.7 |
| COC(CCC([NH])=O)CC1CC1 | COC(CCC([NH-])=O)CC1CC1 | 287.5 |